Calculated enthalpies of homolysis of C=Cc1cc2cccc(C(=O)O)c2[nH]1 (gas phase, 298.15 K, ±0.6 kcal/mol)

bond	radicals formed	enthalpy of homolysis (kcal/mol)
N-H	C=CC1=Cc2cccc(C(=O)O)c2[N]1 + [H]	100.4
C-H	C=[C]c1cc2cccc(C(=O)O)c2[nH]1 + [H]	103.5
C-O	C=Cc1cc2cccc([C]=O)c2[nH]1 + [OH]	110.3
O-H	C=Cc1cc2cccc(C([O])=O)c2[nH]1 + [H]	111.3
C-H	[CH]=Cc1cc2cccc(C(=O)O)c2[nH]1 + [H]	111.4
C-C	C=Cc1cc2ccc[c]c2[nH]1 + O=[C]O	112.7
C-H	C=Cc1cc2[c]ccc(C(=O)O)c2[nH]1 + [H]	113.0
C-H	C=Cc1cc2c[c]cc(C(=O)O)c2[nH]1 + [H]	113.4
C-H	C=Cc1cc2cc[c]c(C(=O)O)c2[nH]1 + [H]	114.2
C-H	C=Cc1[c]c2cccc(C(=O)O)c2[nH]1 + [H]	120.2
C-C	[CH]=C + O=C(O)c1cccc2c[c][nH]c12	125.3